**Conformers, calculated (isolated molecules, atoms numbered as in the SMILES, hydrogens last, ±0.4 kJ/mol)**

C=C[C@H](C(=O)C1CCCCCC1)[C@H](Oc1nnno1)c1nnsn1

{"conformer": "1", "shape": "C1-C2-C3-C4 -125°; C2-C3-C4-O5 -76°; C3-C4-C6-C7 -61°; C2-C3-C13-O14 -42°; C3-C13-O14-C15 -65°", "delta_e_kj_per_mol": 0.0}
{"conformer": "2", "shape": "C1-C2-C3-C4 -117°; C2-C3-C4-O5 -98°; C3-C4-C6-C7 -151°; C2-C3-C13-O14 -39°; C3-C13-O14-C15 -65°", "delta_e_kj_per_mol": 0.0}
{"conformer": "3", "shape": "C1-C2-C3-C4 -125°; C2-C3-C4-O5 -73°; C3-C4-C6-C7 -70°; C2-C3-C13-O14 -43°; C3-C13-O14-C15 -65°", "delta_e_kj_per_mol": 0.4}
{"conformer": "4", "shape": "C1-C2-C3-C4 33°; C2-C3-C4-O5 -104°; C3-C4-C6-C7 86°; C2-C3-C13-O14 -61°; C3-C13-O14-C15 139°", "delta_e_kj_per_mol": 2.3}
{"conformer": "5", "shape": "C1-C2-C3-C4 -125°; C2-C3-C4-O5 -86°; C3-C4-C6-C7 -4°; C2-C3-C13-O14 -41°; C3-C13-O14-C15 -65°", "delta_e_kj_per_mol": 6.1}

C=C[C@H](C(=O)C1CCCCCC1)[C@@H](Oc1nnno1)c1nnsn1

{"conformer": "1", "shape": "C1-C2-C3-C4 -127°; C2-C3-C4-O5 -63°; C3-C4-C6-C7 -67°; C2-C3-C13-O14 -180°; C3-C13-O14-C15 -173°", "delta_e_kj_per_mol": 0.0}
{"conformer": "2", "shape": "C1-C2-C3-C4 -128°; C2-C3-C4-O5 -65°; C3-C4-C6-C7 -64°; C2-C3-C13-O14 -179°; C3-C13-O14-C15 -172°", "delta_e_kj_per_mol": 0.6}
{"conformer": "3", "shape": "C1-C2-C3-C4 -115°; C2-C3-C4-O5 -97°; C3-C4-C6-C7 112°; C2-C3-C13-O14 -174°; C3-C13-O14-C15 -170°", "delta_e_kj_per_mol": 2.9}
{"conformer": "4", "shape": "C1-C2-C3-C4 -118°; C2-C3-C4-O5 -152°; C3-C4-C6-C7 -168°; C2-C3-C13-O14 -43°; C3-C13-O14-C15 -71°", "delta_e_kj_per_mol": 4.1}
{"conformer": "5", "shape": "C1-C2-C3-C4 21°; C2-C3-C4-O5 -75°; C3-C4-C6-C7 169°; C2-C3-C13-O14 -176°; C3-C13-O14-C15 -173°", "delta_e_kj_per_mol": 6.1}

C=C[C@H](C(=O)[C@H]1COC[C@@H]1[N+](=O)[O-])[C@H]1CN[C@H](C(=O)OC)S1

{"conformer": "1", "shape": "C1-C2-C3-C4 -114°; C2-C3-C4-O5 -90°; C3-C4-C6-C7 79°; C9-C10-N11-O12 -93°; C2-C3-C14-C15 -178°; hydrogen bond N16-H···O19 2.22 Å", "delta_e_kj_per_mol": 0.0}
{"conformer": "2", "shape": "C1-C2-C3-C4 -118°; C2-C3-C4-O5 -117°; C3-C4-C6-C7 59°; C9-C10-N11-O12 -103°; C2-C3-C14-C15 -174°; hydrogen bond N16-H···O19 2.22 Å", "delta_e_kj_per_mol": 4.9}
{"conformer": "3", "shape": "C1-C2-C3-C4 -122°; C2-C3-C4-O5 -7°; C3-C4-C6-C7 109°; C9-C10-N11-O12 32°; C2-C3-C14-C15 -57°", "delta_e_kj_per_mol": 6.6}
{"conformer": "4", "shape": "C1-C2-C3-C4 11°; C2-C3-C4-O5 -87°; C3-C4-C6-C7 77°; C9-C10-N11-O12 -159°; C2-C3-C14-C15 60°", "delta_e_kj_per_mol": 9.8}
{"conformer": "5", "shape": "C1-C2-C3-C4 23°; C2-C3-C4-O5 -99°; C3-C4-C6-C7 83°; C9-C10-N11-O12 116°; C2-C3-C14-C15 -176°", "delta_e_kj_per_mol": 10.5}

C=C[C@H](C(=O)[C@H]1COC[C@@H]1[N+](=O)[O-])[C@@H]1CN[C@H](C(=O)OC)S1

{"conformer": "1", "shape": "C1-C2-C3-C4 -113°; C2-C3-C4-O5 -87°; C3-C4-C6-C7 71°; C9-C10-N11-O12 -119°; C2-C3-C14-C15 -66°; hydrogen bond N16-H···O19 2.18 Å", "delta_e_kj_per_mol": 0.0}
{"conformer": "2", "shape": "C1-C2-C3-C4 -122°; C2-C3-C4-O5 -65°; C3-C4-C6-C7 -172°; C9-C10-N11-O12 -55°; C2-C3-C14-C15 -67°", "delta_e_kj_per_mol": 6.1}
{"conformer": "3", "shape": "C1-C2-C3-C4 -110°; C2-C3-C4-O5 115°; C3-C4-C6-C7 121°; C9-C10-N11-O12 -125°; C2-C3-C14-C15 -74°; hydrogen bond N16-H···O19 2.16 Å", "delta_e_kj_per_mol": 13.2}
{"conformer": "4", "shape": "C1-C2-C3-C4 38°; C2-C3-C4-O5 -76°; C3-C4-C6-C7 -173°; C9-C10-N11-O12 -40°; C2-C3-C14-C15 -64°", "delta_e_kj_per_mol": 17.2}
{"conformer": "5", "shape": "C1-C2-C3-C4 110°; C2-C3-C4-O5 107°; C3-C4-C6-C7 109°; C9-C10-N11-O12 85°; C2-C3-C14-C15 -76°; hydrogen bond N16-H···O19 2.15 Å", "delta_e_kj_per_mol": 22.5}

C=C[C@H](C(=O)O)[P@](C)c1ccccc1C

{"conformer": "1", "shape": "C1-C2-C3-C4 -150°; C2-C3-C4-O5 -38°; C3-C4-O6-H20 176°; C2-C3-P7-C8 41°; C3-P7-C9-C10 104°", "delta_e_kj_per_mol": 0.0}
{"conformer": "2", "shape": "C1-C2-C3-C4 -135°; C2-C3-C4-O5 -52°; C3-C4-O6-H20 177°; C2-C3-P7-C8 -81°; C3-P7-C9-C10 68°", "delta_e_kj_per_mol": 4.6}
{"conformer": "3", "shape": "C1-C2-C3-C4 -131°; C2-C3-C4-O5 154°; C3-C4-O6-H20 -175°; C2-C3-P7-C8 -167°; C3-P7-C9-C10 85°", "delta_e_kj_per_mol": 5.0}
{"conformer": "4", "shape": "C1-C2-C3-C4 -128°; C2-C3-C4-O5 121°; C3-C4-O6-H20 180°; C2-C3-P7-C8 -82°; C3-P7-C9-C10 56°", "delta_e_kj_per_mol": 8.2}

C=C[C@H](C(=O)O)[P@@](C)c1ccccc1C

{"conformer": "1", "shape": "C1-C2-C3-C4 -147°; C2-C3-C4-O5 -41°; C3-C4-O6-H20 175°; C2-C3-P7-C8 55°; C3-P7-C9-C10 -106°", "delta_e_kj_per_mol": 0.0}
{"conformer": "2", "shape": "C1-C2-C3-C4 -136°; C2-C3-C4-O5 -30°; C3-C4-O6-H20 177°; C2-C3-P7-C8 -65°; C3-P7-C9-C10 -87°", "delta_e_kj_per_mol": 6.1}
{"conformer": "3", "shape": "C1-C2-C3-C4 -142°; C2-C3-C4-O5 -39°; C3-C4-O6-H20 179°; C2-C3-P7-C8 -178°; C3-P7-C9-C10 -69°", "delta_e_kj_per_mol": 8.8}